**Isomers of C15H23N3O3S (computed, gas phase, 298.15 K, ±1.3 kJ/mol)**

isomer,relative enthalpy (kJ/mol)
C[C@H](c1cnsn1)[C@H]1CCC[C@]2([N+](=O)[O-])CCOC[C@@H]2CC1,0.0
C[C@H](c1cnsn1)[C@H]1CCC[C@@]2([N+](=O)[O-])CCOC[C@H]2CC1,3.8
C[C@H](c1cnsn1)[C@@H]1CCC[C@]2([N+](=O)[O-])CCOC[C@H]2CC1,16.4
C[C@H](c1cnsn1)[C@@H]1CCC[C@]2([N+](=O)[O-])CCOC[C@@H]2CC1,17.8